# Conformers, computed (gas phase, atoms numbered as in the SMILES, hydrogens last, ±0.1 kcal/mol)

## CSC/N=C/B(O)O

| conformer | shape | energy above the lowest (kcal/mol) |
| --- | --- | --- |
| 1 | C1-S2-C3-N4 69°; S2-C3-N4-C5 -110°; N4-C5-B6-O7 179°; C5-B6-O7-H15 -180°; C5-B6-O8-H16 0°; hydrogen bond O8-H···N4 2.29 Å | 0.00 |
| 2 | C1-S2-C3-N4 70°; S2-C3-N4-C5 116°; N4-C5-B6-O7 0°; C5-B6-O7-H15 0°; C5-B6-O8-H16 -180°; hydrogen bond O7-H···N4 2.29 Å | 0.69 |
| 3 | C1-S2-C3-N4 -66°; S2-C3-N4-C5 -114°; N4-C5-B6-O7 1°; C5-B6-O7-H15 0°; C5-B6-O8-H16 0°; hydrogen bond O7-H···N4 2.28 Å | 3.41 |
| 4 | C1-S2-C3-N4 -66°; S2-C3-N4-C5 -116°; N4-C5-B6-O7 -1°; C5-B6-O7-H15 -180°; C5-B6-O8-H16 -180° | 8.15 |

## CSC/N=C\B(O)O

| conformer | shape | energy above the lowest (kcal/mol) |
| --- | --- | --- |
| 1 | C1-S2-C3-N4 -51°; S2-C3-N4-C5 -86°; N4-C5-B6-O7 -138°; C5-B6-O7-H15 -178°; C5-B6-O8-H16 -1° | 0.00 |
| 2 | C1-S2-C3-N4 -54°; S2-C3-N4-C5 -87°; N4-C5-B6-O7 -133°; C5-B6-O7-H15 3°; C5-B6-O8-H16 -2° | 2.27 |
| 3 | C1-S2-C3-N4 -65°; S2-C3-N4-C5 -92°; N4-C5-B6-O7 -5°; C5-B6-O7-H15 179°; C5-B6-O8-H16 0° | 3.41 |

## CSC/N=C/C(N)=O

| conformer | shape | energy above the lowest (kcal/mol) |
| --- | --- | --- |
| 1 | C1-S2-C3-N4 75°; S2-C3-N4-C5 5°; N4-C5-C6-N7 -1°; C5-C6-N7-H15 -1° | 0.00 |
| 2 | C1-S2-C3-N4 69°; S2-C3-N4-C5 -110°; N4-C5-C6-N7 -2°; C5-C6-N7-H15 179° | 0.06 |
| 3 | C1-S2-C3-N4 -68°; S2-C3-N4-C5 -116°; N4-C5-C6-N7 -1°; C5-C6-N7-H15 179° | 0.81 |

## CSC/N=C\C(N)=O

| conformer | shape | energy above the lowest (kcal/mol) |
| --- | --- | --- |
| 1 | C1-S2-C3-N4 59°; S2-C3-N4-C5 94°; N4-C5-C6-N7 -55°; C5-C6-N7-H15 -177° | 0.00 |
| 2 | C1-S2-C3-N4 179°; S2-C3-N4-C5 -96°; N4-C5-C6-N7 53°; C5-C6-N7-H15 177° | 1.61 |
| 3 | C1-S2-C3-N4 68°; S2-C3-N4-C5 -116°; N4-C5-C6-N7 -85°; C5-C6-N7-H15 -177° | 2.40 |
| 4 | C1-S2-C3-N4 -62°; S2-C3-N4-C5 -48°; N4-C5-C6-N7 -64°; C5-C6-N7-H15 15° | 4.45 |